Bond dissociation enthalpy by substituent (calculated, isolated molecules, 298.15 K, machine-learned potential, ±3 kJ/mol):

substituent      molecule                               product                                         bond dissociation enthalpy (kJ/mol)
vinyl            C=CCOC(=O)c1cccc(C(C)(C)C)c1           C=C[CH]OC(=O)c1cccc(C(C)(C)C)c1 + [H]           347
ethynyl          C#CCOC(=O)c1cccc(C(C)(C)C)c1           C#C[CH]OC(=O)c1cccc(C(C)(C)C)c1 + [H]           365
formyl           CC(C)(C)c1cccc(C(=O)OCC=O)c1           CC(C)(C)c1cccc(C(=O)O[CH]C=O)c1 + [H]           368
acetyl           CC(=O)COC(=O)c1cccc(C(C)(C)C)c1        CC(=O)[CH]OC(=O)c1cccc(C(C)(C)C)c1 + [H]        375
cyano            CC(C)(C)c1cccc(C(=O)OCC#N)c1           CC(C)(C)c1cccc(C(=O)O[CH]C#N)c1 + [H]           377
methoxycarbonyl  COC(=O)COC(=O)c1cccc(C(C)(C)C)c1       COC(=O)[CH]OC(=O)c1cccc(C(C)(C)C)c1 + [H]       385
carbamoyl        CC(C)(C)c1cccc(C(=O)OCC(N)=O)c1        CC(C)(C)c1cccc(C(=O)O[CH]C(N)=O)c1 + [H]        387
mercapto         CC(C)(C)c1cccc(C(=O)OCS)c1             CC(C)(C)c1cccc(C(=O)O[CH]S)c1 + [H]             404
nitro            CC(C)(C)c1cccc(C(=O)OC[N+](=O)[O-])c1  CC(C)(C)c1cccc(C(=O)O[CH][N+](=O)[O-])c1 + [H]  404
methyl           CCOC(=O)c1cccc(C(C)(C)C)c1             C[CH]OC(=O)c1cccc(C(C)(C)C)c1 + [H]             408
hydroxy          CC(C)(C)c1cccc(C(=O)OCO)c1             CC(C)(C)c1cccc(C(=O)O[CH]O)c1 + [H]             409
aminomethyl      CC(C)(C)c1cccc(C(=O)OCCN)c1            CC(C)(C)c1cccc(C(=O)O[CH]CN)c1 + [H]            410
isopropyl        CC(C)COC(=O)c1cccc(C(C)(C)C)c1         CC(C)[CH]OC(=O)c1cccc(C(C)(C)C)c1 + [H]         410
chloro           CC(C)(C)c1cccc(C(=O)OCCl)c1            CC(C)(C)c1cccc(C(=O)O[CH]Cl)c1 + [H]            411
tert-butyl       CC(C)(C)COC(=O)c1cccc(C(C)(C)C)c1      CC(C)(C)[CH]OC(=O)c1cccc(C(C)(C)C)c1 + [H]      412
methylsulfonyl   CC(C)(C)c1cccc(C(=O)OCS(C)(=O)=O)c1    CC(C)(C)c1cccc(C(=O)O[CH]S(C)(=O)=O)c1 + [H]    414
bromo            CC(C)(C)c1cccc(C(=O)OCBr)c1            CC(C)(C)c1cccc(C(=O)O[CH]Br)c1 + [H]            414
H                COC(=O)c1cccc(C(C)(C)C)c1              [CH2]OC(=O)c1cccc(C(C)(C)C)c1 + [H]             415
trifluoromethyl  CC(C)(C)c1cccc(C(=O)OCC(F)(F)F)c1      CC(C)(C)c1cccc(C(=O)O[CH]C(F)(F)F)c1 + [H]      416
acetoxy          CC(=O)OCOC(=O)c1cccc(C(C)(C)C)c1       CC(=O)O[CH]OC(=O)c1cccc(C(C)(C)C)c1 + [H]       421